Isomers (computed, isolated molecules, 298.15 K):

C9H9NO (±2 kJ/mol)

isomer: relative enthalpy (kJ/mol)
CCOc1ccccc1C#N: 0.0
C#CCc1cnc(C)cc1O: 105.3
c1cc2c(c3c1CN3)CCO2: 115.2
C=Cc1cccc(/C=N/O)c1: 145.5

C6H7FO2 (±1.7 kJ/mol)

C=C[C@@H]1C[C@@H](F)OC1=O: 0.0
O=C(F)CC(=O)C1CC1: 34.7
C=C[C@@H]1C[C@@H](F)C(=O)O1: 42.0
C=CC(=O)CC(=O)CF: 82.3
CC#C[C@@H](F)CC(=O)O: 92.9
C#C[C@@H](F)CCC(=O)O: 104.3
C#C[C@@H](F)COC(C)=O: 146.1
C#CC[C@@H](F)C(=O)OC: 160.2

C9H9N5O2S (±1.1 kJ/mol)

O[C@@H](c1conn1)[C@H]1Cc2nncnc2CS1: 0.0
O[C@@H](c1conn1)[C@@H]1Cc2nncnc2CS1: 0.2

C12H22N2OS (±1.1 kJ/mol)

CN(C(=O)[C@@H]1CCCSC1)[C@@H]1CC[C@H]1CN: 0.0
CN(C(=O)[C@@H]1CCCSC1)[C@H]1CC[C@@H]1CN: 8.1
CN(C(=O)[C@@H]1CCCSC1)[C@@H]1CC[C@@H]1CN: 11.4
CN(C(=O)[C@@H]1CCCSC1)[C@H]1CC[C@H]1CN: 16.5

C7H12ClN3O2 (±1 kJ/mol)

O=C(C/C=N\O)N[C@@H]1NCC[C@@H]1Cl: 0.0
O=C(C/C=N\O)N[C@@H]1NCC[C@H]1Cl: 0.9
O=C(C/C=N/O)N[C@@H]1NCC[C@H]1Cl: 3.7
O=C(C/C=N/O)N[C@@H]1NCC[C@@H]1Cl: 5.0

C8H15FO (±0.8 kJ/mol)

CC(C)(C)CO/C=C/CF: 0.0
CC(C)(C)CO/C=C\CF: 8.7